**Conformers (computed, gas phase, atoms numbered as in the SMILES, hydrogens last, ±0.4 kJ/mol)**

COc1ccc(C(CN)(OC)OC)cc1

conformer,shape,relative energy (kJ/mol)
1,C1-O2-C3-C4 180°; C5-C6-C7-C8 69°; C6-C7-C8-N9 62°; C7-C8-N9-H23 -64°; C6-C7-O10-C11 -179°,0.0
2,C1-O2-C3-C4 180°; C5-C6-C7-C8 73°; C6-C7-C8-N9 66°; C7-C8-N9-H23 -59°; C6-C7-O10-C11 -64°,4.2
3,C1-O2-C3-C4 -1°; C5-C6-C7-C8 77°; C6-C7-C8-N9 -168°; C7-C8-N9-H23 59°; C6-C7-O10-C11 -178°,12.5
4,C1-O2-C3-C4 -179°; C5-C6-C7-C8 -78°; C6-C7-C8-N9 65°; C7-C8-N9-H23 68°; C6-C7-O10-C11 62°,12.7
5,C1-O2-C3-C4 2°; C5-C6-C7-C8 -78°; C6-C7-C8-N9 65°; C7-C8-N9-H23 67°; C6-C7-O10-C11 61°,13.0

COc1ccc(C(CNC(C)=O)(OC)OC)cc1

conformer,shape,relative energy (kJ/mol)
1,C1-O2-C3-C4 0°; C5-C6-C7-C8 72°; C6-C7-C8-N9 58°; C7-C8-N9-C10 108°; C8-N9-C10-C11 -174°,0.0
2,C1-O2-C3-C4 179°; C5-C6-C7-C8 71°; C6-C7-C8-N9 57°; C7-C8-N9-C10 107°; C8-N9-C10-C11 -176°,0.3
3,C1-O2-C3-C4 -179°; C5-C6-C7-C8 118°; C6-C7-C8-N9 -60°; C7-C8-N9-C10 113°; C8-N9-C10-C11 -167°,4.7
4,C1-O2-C3-C4 -179°; C5-C6-C7-C8 86°; C6-C7-C8-N9 -58°; C7-C8-N9-C10 103°; C8-N9-C10-C11 -170°,8.6